## Tautomeric equilibria (computed, gas phase, 298.15 K, machine-learned potential, ±0.6 kcal/mol)

tautomer A	tautomer B	ΔH (A to B) (kcal/mol)	ΔG (A to B) (kcal/mol)
C=CC(CC(C)=O)OC(=O)CC=O	C=CC(CC(C)=O)OC(=O)C=CO	-3.2	-2.9
C=CC(CC(C)=O)OC(=O)CC=O	C=CC(CC(=C)O)OC(=O)CC=O	11.7	12.1
C=CC(CC(C)=O)OC(=O)CC=O	C=CC(C=C(C)O)OC(=O)CC=O	6.6	7.3
C=CC(CC(C)=O)OC(=O)CC=O	C=CC(C=C(C)O)OC(O)=CC=O	16.6	17.9
C=CC(CC(C)=O)OC(=O)CN(C)C	C=CC(CC(=C)O)OC(=O)CN(C)C	9.7	11.0
C=CC(CC(C)=O)OC(=O)CN(C)C	C=CC(C=C(C)O)OC(O)=CN(C)C	31.6	32.1
C=CC(CC(C)=O)OC(=O)CN(C)C	C=CC(CC(=C)O)OC(O)=CN(C)C	32.6	32.9
C=CC(CC(C)=O)OC(=O)CN(C)C	C=CC(C=C(C)O)OC(=O)CN(C)C	5.9	7.1
C=CC(CC)OC(C)=O	C=CC(CC)OC(=C)O	26.2	27.1